Electron affinities of radicals, calculated (gas phase, 298.15 K, from a machine-learned potential, ±3 kJ/mol)

radical: anion; electron affinity (kJ/mol)
- CC1([S])CCCCCN1: CC1([S-])CCCCCN1; 210.3
- CC1([S])CCCCS1: CC1([S-])CCCCS1; 221.0
- [CH2]S(=O)(=O)C1(C)OCC(Sc2cnsn2)CS1: [CH2-]S(=O)(=O)C1(C)OCC(Sc2cnsn2)CS1; 259.1
- [CH2]S(=O)(=O)C1(C)CCC1OC(=O)OB(O)O: [CH2-]S(=O)(=O)C1(C)CCC1OC(=O)OB(O)O; 264.8
- CC1([S])COCC1C#N: CC1([S-])COCC1C#N; 275.6
- CC1([S])SCNCCc2c1nc(O)c(S(N)(=O)=O)c2[Si](C)(C)C: CC1([S-])SCNCCc2c1nc(O)c(S(N)(=O)=O)c2[Si](C)(C)C; 280.0
- CC1(S)SCNCCc2c1nc([O])c(S(N)(=O)=O)c2[Si](C)(C)C: CC1(S)SCNCCc2c1nc([O-])c(S(N)(=O)=O)c2[Si](C)(C)C; 342.4
- CC1(S)SCNCCc2c1nc(O)c(S([NH])(=O)=O)c2[Si](C)(C)C: CC1(S)SCNCCc2c1nc(O)c(S([NH-])(=O)=O)c2[Si](C)(C)C; 403.9
- CC1(S(C)(=O)=O)CCC1OC(=O)OB([O])O: CC1(S(C)(=O)=O)CCC1OC(=O)OB([O-])O; 418.0